Calculated bond dissociation enthalpies of C#CCC(C)(C)C=O (isolated molecules, 298.15 K, machine-learned potential, ±1.9 kJ/mol):

bond  radicals formed           bond dissociation enthalpy (kJ/mol)
C-C   [C]#C + [CH2]C(C)(C)C=O   525.0
C-C   C#C[CH2] + C[C](C)C=O     274.3
C-C   C#CC[C](C)C=O + [CH3]     331.0
C-C   C#CC[C](C)C + [CH]=O      343.6
C-H   [C]#CCC(C)(C)C=O + [H]    557.2
C-H   C#C[CH]C(C)(C)C=O + [H]   377.1
C-H   C#CCC([CH2])(C)C=O + [H]  427.0
C-H   C#CCC(C)(C)[C]=O + [H]    374.4